**Calculated proton affinities (gas phase, 298.15 K, machine-learned potential, ±2 kJ/mol)**

**COCCC(N)(O)CC(C)=O**

ion formed	atom	proton affinity (kJ/mol)
COCCC([NH3+])(O)CC(C)=O	N	974
COCCC(N)([OH2+])CC(C)=O	O	929

**CS(=O)(=O)CCc1cccc(CN)c1**

ion formed	atom	proton affinity (kJ/mol)
CS(=O)(=O)CCc1cccc(C[NH3+])c1	N	985

**CP(CC#N)n1cncc1S**

ion formed	atom	proton affinity (kJ/mol)
CP(CC#N)n1c[nH+]cc1S	N	955
C[PH+](CC#N)n1cncc1S	P	848
CP(CC#[NH+])n1cncc1S	N	794
CP(CC#N)n1cncc1[SH2+]	S	788